**Conformers (calculated, isolated molecules, atoms numbered as in the SMILES, hydrogens last, ±0.1 kcal/mol)**

**CC(C)[C@@H]1CC[C@H]1CCc1cccc(CO)c1**

{"conformer": "1", "shape": "C1-C2-C4-C5 168°; C6-C7-C8-C9 -68°; C7-C8-C9-C10 -64°; C8-C9-C10-C11 106°; C13-C14-C15-O16 -119°", "delta_e_kcal_per_mol": 0.00}
{"conformer": "2", "shape": "C1-C2-C4-C5 -68°; C6-C7-C8-C9 -70°; C7-C8-C9-C10 -64°; C8-C9-C10-C11 108°; C13-C14-C15-O16 45°", "delta_e_kcal_per_mol": 0.07}
{"conformer": "3", "shape": "C1-C2-C4-C5 171°; C6-C7-C8-C9 -65°; C7-C8-C9-C10 179°; C8-C9-C10-C11 98°; C13-C14-C15-O16 135°", "delta_e_kcal_per_mol": 0.56}
{"conformer": "4", "shape": "C1-C2-C4-C5 -67°; C6-C7-C8-C9 -80°; C7-C8-C9-C10 60°; C8-C9-C10-C11 70°; C13-C14-C15-O16 131°", "delta_e_kcal_per_mol": 0.64}
{"conformer": "5", "shape": "C1-C2-C4-C5 168°; C6-C7-C8-C9 -69°; C7-C8-C9-C10 -63°; C8-C9-C10-C11 110°; C13-C14-C15-O16 -158°", "delta_e_kcal_per_mol": 0.93}

**Cc1cccc(C(=O)CC(=O)O)c1**

{"conformer": "1", "shape": "C5-C6-C7-O8 179°; C6-C7-C9-C10 -180°; C7-C9-C10-O11 -179°; C9-C10-O12-H22 -1°; hydrogen bond O12-H···O8 1.70 Å", "delta_e_kcal_per_mol": 0.00}
{"conformer": "2", "shape": "C5-C6-C7-O8 0°; C6-C7-C9-C10 -180°; C7-C9-C10-O11 179°; C9-C10-O12-H22 0°; hydrogen bond O12-H···O8 1.70 Å", "delta_e_kcal_per_mol": 0.11}
{"conformer": "3", "shape": "C5-C6-C7-O8 7°; C6-C7-C9-C10 62°; C7-C9-C10-O11 -126°; C9-C10-O12-H22 -180°", "delta_e_kcal_per_mol": 0.74}
{"conformer": "4", "shape": "C5-C6-C7-O8 173°; C6-C7-C9-C10 -63°; C7-C9-C10-O11 130°; C9-C10-O12-H22 -180°", "delta_e_kcal_per_mol": 0.80}
{"conformer": "5", "shape": "C5-C6-C7-O8 -180°; C6-C7-C9-C10 179°; C7-C9-C10-O11 -96°; C9-C10-O12-H22 -176°", "delta_e_kcal_per_mol": 0.94}

**O=C(O)c1sccc1[C@@H](CS(=O)(=O)C1Cc2cocc2C1)B(O)O**

{"conformer": "1", "shape": "O1-C2-O3-H25 -1°; O1-C2-C4-S5 -179°; C7-C8-C9-C10 112°; C8-C9-C10-S11 178°; C9-C10-S11-O12 155°; hydrogen bond O23-H···O13 1.83 Å", "delta_e_kcal_per_mol": 0.00}
{"conformer": "2", "shape": "O1-C2-O3-H25 0°; O1-C2-C4-S5 170°; C7-C8-C9-C10 -90°; C8-C9-C10-S11 -172°; C9-C10-S11-O12 -37°", "delta_e_kcal_per_mol": 0.64}
{"conformer": "3", "shape": "O1-C2-O3-H25 0°; O1-C2-C4-S5 -177°; C7-C8-C9-C10 106°; C8-C9-C10-S11 -58°; C9-C10-S11-O12 81°", "delta_e_kcal_per_mol": 0.83}
{"conformer": "4", "shape": "O1-C2-O3-H25 -1°; O1-C2-C4-S5 169°; C7-C8-C9-C10 134°; C8-C9-C10-S11 -138°; C9-C10-S11-O12 -152°; hydrogen bond O23-H···O13 1.98 Å", "delta_e_kcal_per_mol": 0.98}
{"conformer": "5", "shape": "O1-C2-O3-H25 1°; O1-C2-C4-S5 178°; C7-C8-C9-C10 -48°; C8-C9-C10-S11 179°; C9-C10-S11-O12 -155°", "delta_e_kcal_per_mol": 1.85}

**CCO[C@@H]1OCC[C@@H](C(=O)c2nc[nH]n2)[C@H]1NC**

{"conformer": "1", "shape": "C1-C2-O3-C4 -179°; C2-O3-C4-O5 -65°; C7-C8-C9-O10 10°; C8-C9-C11-N12 -171°; C8-C16-N17-C18 -78°; O3 on C4 axial; C9 on C8 equatorial; N17 on C16 axial", "delta_e_kcal_per_mol": 0.00}
{"conformer": "2", "shape": "C1-C2-O3-C4 -176°; C2-O3-C4-O5 -69°; C7-C8-C9-O10 47°; C8-C9-C11-N12 -174°; C8-C16-N17-C18 -79°; O3 on C4 equatorial; C9 on C8 axial; N17 on C16 equatorial", "delta_e_kcal_per_mol": 0.53}
{"conformer": "3", "shape": "C1-C2-O3-C4 -178°; C2-O3-C4-O5 -62°; C7-C8-C9-O10 24°; C8-C9-C11-N12 -169°; C8-C16-N17-C18 -155°; O3 on C4 axial; C9 on C8 equatorial; N17 on C16 axial", "delta_e_kcal_per_mol": 0.98}
{"conformer": "4", "shape": "C1-C2-O3-C4 -175°; C2-O3-C4-O5 -67°; C7-C8-C9-O10 99°; C8-C9-C11-N12 -3°; C8-C16-N17-C18 -152°; O3 on C4 equatorial; C9 on C8 axial; N17 on C16 equatorial", "delta_e_kcal_per_mol": 1.61}
{"conformer": "5", "shape": "C1-C2-O3-C4 -84°; C2-O3-C4-O5 -67°; C7-C8-C9-O10 108°; C8-C9-C11-N12 171°; C8-C16-N17-C18 -176°; O3 on C4 axial; C9 on C8 equatorial; N17 on C16 axial; hydrogen bond N17-H···O10 2.10 Å", "delta_e_kcal_per_mol": 1.78}